Calculated positions (Å), displacements from the relaxed shape (Å), forces (eV/Å, ±0.009) and work on the way back, half of force times distance (eV), distorted molecules. Atoms in the order of the SMILES, hydrogens last

C=C(C)[C@H]1C[C@H]1/C=C/c1ccc(C#N)cc1:

atom,x (Å),y (Å),z (Å),dx (Å),dy (Å),dz (Å),Fx (eV/Å),Fy (eV/Å),Fz (eV/Å),work (eV)
C1,1.503,-3.221,1.523,0.107,-0.002,0.090,-4.407,-1.908,-2.230,0.334
C2,0.683,-2.286,2.072,0.055,0.058,-0.014,-2.541,-5.795,-0.711,0.233
C3,-0.961,-2.533,2.141,-0.096,-0.051,-0.019,3.751,5.544,2.438,0.345
C4,1.292,-1.374,2.903,0.113,-0.219,0.116,0.214,5.636,-1.315,0.681
C5,2.420,-0.513,2.346,-0.037,-0.009,-0.038,-1.004,-0.028,2.815,0.035
C6,1.045,0.165,2.065,-0.106,-0.045,-0.043,3.000,2.030,7.472,0.365
C7,0.648,0.425,0.802,-0.022,0.106,0.075,0.483,-8.038,-5.611,0.642
C8,-0.021,1.380,0.271,-0.021,0.001,0.015,0.741,-0.475,1.061,0.000
C9,-0.572,1.646,-0.908,-0.055,0.107,0.197,0.110,-8.820,-7.029,1.167
C10,-0.631,0.505,-1.930,-0.152,-0.010,0.132,0.564,1.012,-1.748,0.163
C11,-1.021,0.764,-3.377,-0.039,0.051,-0.042,4.138,-7.562,7.342,0.428
C12,-1.450,1.899,-3.668,0.092,-0.047,0.015,-4.604,9.396,0.315,0.430
C13,-2.104,2.048,-4.883,-0.036,-0.101,0.117,-0.247,1.344,-4.083,0.302
N14,-2.413,2.291,-5.989,0.081,-0.020,0.077,-0.117,-0.498,1.450,-0.056
C15,-1.656,3.036,-2.710,-0.065,0.061,0.034,5.930,-11.480,2.249,0.505
C16,-1.071,2.703,-1.434,0.012,-0.062,0.037,-3.916,9.085,-2.188,0.346
H17,1.000,-4.121,0.887,0.039,-0.049,-0.042,1.480,2.230,1.523,0.058
H18,2.529,-3.111,1.505,0.059,0.000,0.109,1.906,-0.018,0.086,-0.061
H19,-1.259,-3.404,1.720,-0.050,-0.023,0.066,-0.903,-2.278,-1.577,0.003
H20,-1.326,-1.522,1.727,0.020,0.091,0.021,-0.116,-1.910,0.285,0.085
H21,-1.189,-2.506,3.250,0.005,0.015,0.050,0.064,-0.171,-1.235,0.032
H22,0.964,-1.129,3.879,0.030,-0.015,0.037,-0.340,-0.250,0.880,-0.013
H23,2.910,-1.005,1.558,-0.065,-0.101,0.035,0.630,-0.007,-1.098,0.039
H24,3.091,-0.147,3.179,-0.005,-0.049,0.026,-0.821,0.014,-1.399,0.016
H25,0.809,1.082,2.897,-0.105,0.032,0.150,0.621,-2.598,-2.285,0.246
H26,0.764,-0.617,0.049,-0.118,-0.091,-0.032,0.131,2.734,2.016,0.164
H27,-0.069,2.008,0.991,0.116,-0.206,0.066,-1.103,5.523,4.290,0.491
H28,-0.224,-0.525,-1.750,-0.162,-0.076,0.059,-0.554,1.209,0.182,-0.004
H29,-0.957,-0.051,-4.056,-0.006,0.032,0.009,-0.037,-0.444,-0.386,0.009
H30,-2.068,3.827,-2.992,-0.045,-0.100,0.022,-3.227,6.662,-1.898,0.281
H31,-1.131,3.599,-0.810,-0.008,0.035,-0.067,0.171,-0.142,0.387,0.016

Sum of the work: 7.283 eV. Energy above the relaxed shape: 7.558 eV

C=CC/C=C\C=C\[C@H]1CO1:

atom,x (Å),y (Å),z (Å),dx (Å),dy (Å),dz (Å),Fx (eV/Å),Fy (eV/Å),Fz (eV/Å),work (eV)
C1,-2.311,-2.338,1.931,-0.002,-0.026,0.029,1.514,-1.070,-1.076,0.003
C2,-2.683,-1.118,1.635,0.052,-0.041,-0.018,-2.634,2.407,1.905,0.135
C3,-2.404,-0.369,0.380,0.046,-0.045,-0.004,-3.004,2.950,0.703,0.137
C4,-1.785,1.007,0.662,-0.007,0.019,-0.002,1.399,-0.989,-0.754,0.014
C5,-0.505,1.355,0.292,0.014,0.023,-0.060,-2.613,2.784,2.884,0.073
C6,0.454,0.591,-0.294,-0.004,0.093,0.029,2.507,-6.330,-2.938,0.342
C7,1.752,0.865,-0.604,0.054,-0.051,0.009,-1.755,2.027,0.735,0.096
C8,2.715,0.038,-1.316,0.028,-0.039,-0.015,-0.228,2.657,0.587,0.059
C9,3.743,0.747,-2.115,-0.010,0.077,0.000,0.135,-6.308,0.035,0.244
O10,4.023,0.140,-0.830,-0.014,-0.026,-0.016,0.767,0.443,0.203,0.013
H11,-1.681,-2.861,1.202,0.038,-0.002,0.023,-0.206,0.030,0.244,0.001
H12,-2.446,-2.849,2.851,0.093,-0.040,0.018,-0.473,-0.073,0.596,0.015
H13,-3.382,-0.546,2.395,-0.061,0.006,-0.006,1.542,-1.090,-1.412,0.046
H14,-1.830,-0.942,-0.240,0.023,0.005,0.040,1.437,-1.342,-1.805,0.023
H15,-3.421,-0.090,-0.152,-0.025,0.033,-0.023,1.748,-0.901,0.856,0.047
H16,-2.412,1.697,1.206,-0.029,-0.021,0.015,0.110,0.144,0.025,0.003
H17,-0.116,2.328,0.676,0.062,0.006,0.044,-0.601,-0.499,-0.513,0.031
H18,0.178,-0.571,-0.580,0.004,-0.061,0.020,0.387,2.865,0.706,0.080
H19,2.032,1.905,-0.395,0.010,-0.009,-0.059,0.389,-0.327,-0.011,-0.004
H20,2.334,-0.889,-1.542,-0.040,0.045,-0.003,-0.305,-2.235,-0.872,0.043
H21,4.190,0.092,-2.876,0.014,-0.009,0.057,-0.222,0.781,-0.029,0.006
H22,3.815,1.728,-2.234,0.014,-0.020,-0.026,0.109,4.079,-0.068,0.039

Sum of the work: 1.445 eV. Energy above the relaxed shape: 1.459 eV